## Conformers, computed (gas phase, atoms numbered as in the SMILES, hydrogens last, machine-learned potential, ±0.004 eV)

### CC(=O)ONCOc1ccccc1

conformer	shape	energy above the lowest (eV)
1	C1-C2-O4-N5 175°; C2-O4-N5-C6 -110°; O4-N5-C6-O7 69°; N5-C6-O7-C8 -83°; C6-O7-C8-C9 140°; hydrogen bond N5-H···O3 2.02 Å	0.000
2	C1-C2-O4-N5 -179°; C2-O4-N5-C6 111°; O4-N5-C6-O7 -62°; N5-C6-O7-C8 -76°; C6-O7-C8-C9 0°; hydrogen bond N5-H···O3 2.00 Å	0.021
3	C1-C2-O4-N5 179°; C2-O4-N5-C6 -98°; O4-N5-C6-O7 -73°; N5-C6-O7-C8 -75°; C6-O7-C8-C9 7°; hydrogen bond N5-H···O3 2.03 Å	0.110
4	C1-C2-O4-N5 180°; C2-O4-N5-C6 94°; O4-N5-C6-O7 73°; N5-C6-O7-C8 75°; C6-O7-C8-C9 171°; hydrogen bond N5-H···O3 2.06 Å	0.110
5	C1-C2-O4-N5 -179°; C2-O4-N5-C6 95°; O4-N5-C6-O7 -175°; N5-C6-O7-C8 -82°; C6-O7-C8-C9 16°; hydrogen bond N5-H···O3 2.07 Å	0.144

### O=C(OCCl)c1cncc(O)n1

conformer	shape	energy above the lowest (eV)
1	O1-C2-O3-C4 -2°; C2-O3-C4-Cl5 -84°; O1-C2-C6-C7 0°; C9-C10-O11-H17 180°	0.000
2	O1-C2-O3-C4 0°; C2-O3-C4-Cl5 180°; O1-C2-C6-C7 0°; C9-C10-O11-H17 -180°	0.067
3	O1-C2-O3-C4 0°; C2-O3-C4-Cl5 179°; O1-C2-C6-C7 -179°; C9-C10-O11-H17 180°	0.084
4	O1-C2-O3-C4 -3°; C2-O3-C4-Cl5 -84°; O1-C2-C6-C7 0°; C9-C10-O11-H17 0°	0.200

17
O=C(OCCl)c1cncc(O)n1 conformer 1, 0.000 eV
O -0.583 1.928 1.340
C -0.680 0.987 0.599
O -1.844 0.551 0.075
C -2.985 1.253 0.501
Cl -3.572 0.634 2.057
C 0.485 0.175 0.144
C 1.747 0.517 0.595
N 2.834 -0.177 0.219
C 2.637 -1.197 -0.596
C 1.347 -1.530 -1.046
O 1.211 -2.576 -1.875
N 0.276 -0.859 -0.686
H -2.769 2.307 0.632
H -3.752 1.068 -0.238
H 1.885 1.353 1.262
H 3.492 -1.776 -0.915
H 0.270 -2.657 -2.071

17
O=C(OCCl)c1cncc(O)n1 conformer 2, 0.067 eV
O -2.140 1.122 -0.309
C -1.246 0.475 0.177
O -1.311 -0.095 1.388
C -2.545 0.143 2.050
Cl -2.464 -0.671 3.604
C 0.055 0.223 -0.509
C 0.257 0.757 -1.768
N 1.409 0.562 -2.431
C 2.332 -0.158 -1.822
C 2.111 -0.690 -0.539
O 3.088 -1.411 0.031
N 0.988 -0.509 0.118
H -3.368 -0.271 1.478
H -2.686 1.206 2.216
H -0.511 1.344 -2.247
H 3.270 -0.333 -2.330
H 2.762 -1.692 0.894

17
O=C(OCCl)c1cncc(O)n1 conformer 3, 0.084 eV
O -1.478 -1.585 -0.612
C -0.446 -1.167 -0.166
O 0.549 -1.959 0.288
C 0.257 -3.345 0.181
Cl 1.663 -4.213 0.777
C -0.082 0.277 -0.037
C 1.137 0.691 0.468
N 1.445 1.997 0.565
C 0.532 2.857 0.160
C -0.706 2.418 -0.346
O -1.598 3.341 -0.737
N -1.017 1.148 -0.449
H 0.088 -3.617 -0.855
H -0.600 -3.600 0.793
H 1.879 -0.019 0.799
H 0.752 3.914 0.222
H -2.375 2.863 -1.051

17
O=C(OCCl)c1cncc(O)n1 conformer 4, 0.200 eV
O -0.296 0.588 2.367
C -0.245 0.728 1.175
O -0.532 1.876 0.531
C -0.970 2.927 1.354
Cl -2.711 2.799 1.675
C 0.156 -0.363 0.237
C 0.496 -1.597 0.771
N 0.857 -2.615 -0.021
C 0.868 -2.377 -1.322
C 0.521 -1.121 -1.846
O 0.528 -0.868 -3.170
N 0.168 -0.115 -1.077
H -0.462 2.913 2.312
H -0.803 3.840 0.799
H 0.475 -1.763 1.836
H 1.154 -3.193 -1.976
H 0.796 -1.659 -3.645

### C#Cc1cccc(C(=O)NCCO)c1

conformer	shape	energy above the lowest (eV)
1	C6-C7-C8-O9 -24°; C7-C8-N10-C11 176°; C8-N10-C11-C12 70°; N10-C11-C12-O13 -83°; C11-C12-O13-H24 39°; hydrogen bond O13-H···O9 1.86 Å	0.000
2	C6-C7-C8-O9 -24°; C7-C8-N10-C11 -173°; C8-N10-C11-C12 -69°; N10-C11-C12-O13 86°; C11-C12-O13-H24 -44°; hydrogen bond O13-H···O9 1.87 Å	0.005
3	C6-C7-C8-O9 154°; C7-C8-N10-C11 -173°; C8-N10-C11-C12 -68°; N10-C11-C12-O13 86°; C11-C12-O13-H24 -44°; hydrogen bond O13-H···O9 1.87 Å	0.020
4	C6-C7-C8-O9 21°; C7-C8-N10-C11 178°; C8-N10-C11-C12 145°; N10-C11-C12-O13 59°; C11-C12-O13-H24 -176°	0.038
5	C6-C7-C8-O9 -157°; C7-C8-N10-C11 177°; C8-N10-C11-C12 151°; N10-C11-C12-O13 58°; C11-C12-O13-H24 -177°	0.052

### N[C@H]1SCCC[C@H]2O[C@H](B(O)O)C[C@H]21

conformer	shape	energy above the lowest (eV)
1	H15-N1-C2-S3 174°; O8-C9-B10-O11 -7°; C9-B10-O11-H26 2°; C9-B10-O12-H27 178°; hydrogen bond O11-H···O8 2.15 Å	0.000
2	H15-N1-C2-S3 170°; O8-C9-B10-O11 -177°; C9-B10-O11-H26 -179°; C9-B10-O12-H27 0°; hydrogen bond O12-H···O8 2.11 Å	0.014
3	H15-N1-C2-S3 58°; O8-C9-B10-O11 174°; C9-B10-O11-H26 -2°; C9-B10-O12-H27 2°; hydrogen bond O12-H···O8 2.15 Å	0.080
4	H15-N1-C2-S3 -69°; O8-C9-B10-O11 -6°; C9-B10-O11-H26 2°; C9-B10-O12-H27 -3°; hydrogen bond O11-H···O8 2.10 Å	0.262
5	H15-N1-C2-S3 47°; O8-C9-B10-O11 -28°; C9-B10-O11-H26 -178°; C9-B10-O12-H27 176°	0.294

### N[C@H]1SCCC[C@H]2O[C@H](B(O)O)C[C@@H]21

conformer	shape	energy above the lowest (eV)
1	H15-N1-C2-S3 -65°; O8-C9-B10-O11 -7°; C9-B10-O11-H26 2°; C9-B10-O12-H27 178°; hydrogen bond O11-H···O8 2.14 Å	0.000
2	H15-N1-C2-S3 53°; O8-C9-B10-O11 179°; C9-B10-O11-H26 180°; C9-B10-O12-H27 2°; hydrogen bond O12-H···O8 2.13 Å	0.039
3	H15-N1-C2-S3 -59°; O8-C9-B10-O11 -6°; C9-B10-O11-H26 2°; C9-B10-O12-H27 178°; hydrogen bond O11-H···O8 2.15 Å	0.078
4	H15-N1-C2-S3 54°; O8-C9-B10-O11 178°; C9-B10-O11-H26 0°; C9-B10-O12-H27 3°; hydrogen bond O12-H···O8 2.12 Å	0.141
5	H15-N1-C2-S3 53°; O8-C9-B10-O11 -66°; C9-B10-O11-H26 176°; C9-B10-O12-H27 -179°	0.350

### N[C@H]1SCCC[C@H]2O[C@@H](B(O)O)C[C@H]21

conformer	shape	energy above the lowest (eV)
1	H15-N1-C2-S3 50°; O8-C9-B10-O11 -164°; C9-B10-O11-H26 -177°; C9-B10-O12-H27 -2°; hydrogen bond O12-H···O8 2.22 Å	0.000
2	H15-N1-C2-S3 50°; O8-C9-B10-O11 29°; C9-B10-O11-H26 -1°; C9-B10-O12-H27 -176°; hydrogen bond O11-H···O8 2.29 Å	0.001
3	H15-N1-C2-S3 -60°; O8-C9-B10-O11 169°; C9-B10-O11-H26 177°; C9-B10-O12-H27 6°; hydrogen bond O12-H···O8 2.18 Å	0.078
4	H15-N1-C2-S3 51°; O8-C9-B10-O11 -172°; C9-B10-O11-H26 3°; C9-B10-O12-H27 -2°; hydrogen bond O12-H···O8 2.18 Å	0.115
5	H15-N1-C2-S3 68°; O8-C9-B10-O11 -175°; C9-B10-O11-H26 3°; C9-B10-O12-H27 -5°; hydrogen bond O12-H···O8 2.14 Å	0.197